Isomers of C11H18N2O2S, computed (gas phase, 298.15 K, from a machine-learned potential, ±0.3 kcal/mol)

isomer	enthalpy above the lowest of these (kcal/mol)
OCC[C@@H]1CCC[C@H](COc2ncsn2)C1	0.0
OCC[C@@H]1CCC[C@@H](COc2ncsn2)C1	1.0